## Bond strengths (calculated, isolated molecules, 298.15 K, some bonds left out, from a machine-learned potential, ±0.02 eV)

### CC(O)C(O)F

| bond | radicals formed | bond dissociation enthalpy (eV) |
| --- | --- | --- |
| C-F | CC(O)[CH]O + [F] (fluorine atom) | 5.207 |
| O-H | CC([O])C(O)F + [H] (hydrogen atom) | 4.700 |
| C-O | CC(O)[CH]F + [OH] (hydroxyl radical) | 4.659 |
| O-H | CC(O)C([O])F + [H] (hydrogen atom) | 4.596 |
| C-H | [CH2]C(O)C(O)F + [H] (hydrogen atom) | 4.470 |
| C-H | CC(O)[C](O)F + [H] (hydrogen atom) | 4.369 |
| C-O | C[CH]C(O)F + [OH] (hydroxyl radical) | 4.274 |
| C-H | C[C](O)C(O)F + [H] (hydrogen atom) | 4.189 |
| C-C | C[CH]O + O[CH]F | 3.937 |
| C-C | [CH3] (methyl radical) + O[CH]C(O)F | 3.861 |

### CS(=O)CCC(Br)c1ccc(F)cc1

| bond | radicals formed | bond dissociation enthalpy (eV) |
| --- | --- | --- |
| C-F | CS(=O)CCC(Br)c1cc[c]cc1 + [F] (fluorine atom) | 5.492 |
| C-H | CS(=O)CCC(Br)c1c[c]c(F)cc1 + [H] (hydrogen atom) | 4.992 |
| C-H | CS(=O)CCC(Br)c1[c]cc(F)cc1 + [H] (hydrogen atom) | 4.906 |
| C-C | CS(=O)CC[CH]Br + Fc1cc[c]cc1 | 4.474 |
| C-H | [CH2]S(=O)CCC(Br)c1ccc(F)cc1 + [H] (hydrogen atom) | 4.397 |
| C-H | CS(=O)[CH]CC(Br)c1ccc(F)cc1 + [H] (hydrogen atom) | 4.269 |
| C-H | CS(=O)C[CH]C(Br)c1ccc(F)cc1 + [H] (hydrogen atom) | 4.145 |
| C-C | [CH2]S(C)=O + [CH2]C(Br)c1ccc(F)cc1 | 3.871 |
| C-H | CS(=O)CC[C](Br)c1ccc(F)cc1 + [H] (hydrogen atom) | 3.838 |
| C-C | [CH2]CS(C)=O + Fc1ccc([CH]Br)cc1 | 3.396 |
| C-Br | CS(=O)CC[CH]c1ccc(F)cc1 + [Br] (bromine atom) | 2.660 |
| C-S | C[S]=O + [CH2]CC(Br)c1ccc(F)cc1 | 2.414 |
| C-S | [CH3] (methyl radical) + O=[S]CCC(Br)c1ccc(F)cc1 | 2.399 |

### CS(=O)(=O)C1CCC(=O)C(C2CC2)C1

| bond | radicals formed | bond dissociation enthalpy (eV) |
| --- | --- | --- |
| C-H | CS(=O)(=O)C1CCC(=O)C(C2[CH]C2)C1 + [H] (hydrogen atom) | 4.726 |
| C-H | CS(=O)(=O)C1CCC(=O)C([C]2CC2)C1 + [H] (hydrogen atom) | 4.605 |
| C-H | [CH2]S(=O)(=O)C1CCC(=O)C(C2CC2)C1 + [H] (hydrogen atom) | 4.522 |
| C-H | CS(=O)(=O)[C]1CCC(=O)C(C2CC2)C1 + [H] (hydrogen atom) | 4.195 |
| C-H | CS(=O)(=O)C1[CH]C(C2CC2)C(=O)CC1 + [H] (hydrogen atom) | 4.195 |
| C-H | CS(=O)(=O)C1[CH]CC(=O)C(C2CC2)C1 + [H] (hydrogen atom) | 4.183 |
| C-H | CS(=O)(=O)C1C[CH]C(=O)C(C2CC2)C1 + [H] (hydrogen atom) | 3.984 |
| C-C | CS(=O)(=O)C1C[CH]C(=O)CC1 + [CH]1CC1 | 3.910 |
| C-H | CS(=O)(=O)C1CCC(=O)[C](C2CC2)C1 + [H] (hydrogen atom) | 3.688 |
| C-S | [CH3] (methyl radical) + O=C1CCC([S](=O)=O)CC1C1CC1 | 3.093 |
| C-S | C[S](=O)=O + O=C1CC[CH]CC1C1CC1 | 3.081 |

### CN(C)c1cccc2cc(S)[nH]c12

| bond | radicals formed | bond dissociation enthalpy (eV) |
| --- | --- | --- |
| C-H | CN(C)c1cccc2[c]c(S)[nH]c12 + [H] (hydrogen atom) | 5.214 |
| C-H | CN(C)c1cc[c]c2cc(S)[nH]c12 + [H] (hydrogen atom) | 4.932 |
| C-H | CN(C)c1[c]ccc2cc(S)[nH]c12 + [H] (hydrogen atom) | 4.888 |
| C-H | CN(C)c1c[c]cc2cc(S)[nH]c12 + [H] (hydrogen atom) | 4.884 |
| C-S | CN(C)c1cccc2c[c][nH]c12 + [SH] (sulfanyl radical) | 4.107 |
| C-H | [CH2]N(C)c1cccc2cc(S)[nH]c12 + [H] (hydrogen atom) | 3.935 |
| N-H | CN(C)c1cccc2c1[N]C(S)=C2 + [H] (hydrogen atom) | 3.797 |
| S-H | CN(C)c1cccc2cc([S])[nH]c12 + [H] (hydrogen atom) | 3.118 |
| C-N | [CH3] (methyl radical) + C[N]c1cccc2cc(S)[nH]c12 | 2.819 |

### C=CC(CC(=O)O)S(C)=O

| bond | radicals formed | bond dissociation enthalpy (eV) |
| --- | --- | --- |
| C-H | [CH]=CC(CC(=O)O)S(C)=O + [H] (hydrogen atom) | 4.843 |
| O-H | C=CC(CC([O])=O)S(C)=O + [H] (hydrogen atom) | 4.777 |
| C-O | C=CC(C[C]=O)S(C)=O + [OH] (hydroxyl radical) | 4.752 |
| C-H | C=[C]C(CC(=O)O)S(C)=O + [H] (hydrogen atom) | 4.713 |
| C-H | [CH2]S(=O)C(C=C)CC(=O)O + [H] (hydrogen atom) | 4.401 |
| C-C | [CH]=C (vinyl radical) + CS(=O)[CH]CC(=O)O | 4.209 |
| C-H | C=CC([CH]C(=O)O)S(C)=O + [H] (hydrogen atom) | 4.080 |
| C-C | [CH2]C(C=C)S(C)=O + O=[C]O | 3.978 |
| C-H | C=C[C](CC(=O)O)S(C)=O + [H] (hydrogen atom) | 3.605 |
| C-C | C=C[CH]S(C)=O + [CH2]C(=O)O | 3.116 |
| C-S | C=CC(CC(=O)O)[S]=O + [CH3] (methyl radical) | 2.391 |
| C-S | C=C[CH]CC(=O)O + C[S]=O | 1.733 |

### CC(C)(C)c1ccc2ccc(C(F)(F)F)nc2c1

| bond | radicals formed | bond dissociation enthalpy (eV) |
| --- | --- | --- |
| C-F | CC(C)(C)c1ccc2ccc([C](F)F)nc2c1 + [F] (fluorine atom) | 5.144 |
| C-H | CC(C)(C)c1ccc2c[c]c(C(F)(F)F)nc2c1 + [H] (hydrogen atom) | 4.964 |
| C-H | CC(C)(C)c1[c]c2nc(C(F)(F)F)ccc2cc1 + [H] (hydrogen atom) | 4.944 |
| C-H | CC(C)(C)c1ccc2[c]cc(C(F)(F)F)nc2c1 + [H] (hydrogen atom) | 4.899 |
| C-H | CC(C)(C)c1c[c]c2ccc(C(F)(F)F)nc2c1 + [H] (hydrogen atom) | 4.894 |
| C-H | CC(C)(C)c1[c]cc2ccc(C(F)(F)F)nc2c1 + [H] (hydrogen atom) | 4.842 |
| C-C | CC(C)(C)c1ccc2cc[c]nc2c1 + F[C](F)F | 4.464 |
| C-H | [CH2]C(C)(C)c1ccc2ccc(C(F)(F)F)nc2c1 + [H] (hydrogen atom) | 4.425 |
| C-C | C[C](C)C (tert-butyl radical) + FC(F)(F)c1ccc2cc[c]cc2n1 | 4.316 |
| C-C | [CH3] (methyl radical) + C[C](C)c1ccc2ccc(C(F)(F)F)nc2c1 | 3.257 |